## Electron affinities of radicals, calculated (isolated molecules, 298.15 K, ±0.6 kcal/mol)

radical: anion | electron affinity (kcal/mol)
- [C]#CCCOCOCCC(C)=O: [C-]#CCCOCOCCC(C)=O | 76.4
- C#CCCOCOC[CH]C(C)=O: C#CCCOCOC[CH-]C(C)=O | 50.8
- C#CCCOCOCCC([CH2])=O: C#CCCOCOCCC([CH2-])=O | 48.5
- C[CH]C(=O)C=CCBr: C[CH-]C(=O)C=CCBr | 49.5
- [O]C(=O)CC=Cc1ccc(F)cc1: O=C([O-])CC=Cc1ccc(F)cc1 | 85.8
- O=C(O)[CH]C=Cc1ccc(F)cc1: O=C(O)[CH-]C=Cc1ccc(F)cc1 | 48.0
- C=Cc1cc2ccc(C[O])cc2o1: C=Cc1cc2ccc(C[O-])cc2o1 | 52.1
- [CH2]C(=O)c1cccc(S(=O)(=O)NCF)c1: [CH2-]C(=O)c1cccc(S(=O)(=O)NCF)c1 | 56.6
- CC(=O)c1cccc(S(=O)(=O)[N]CF)c1: CC(=O)c1cccc(S(=O)(=O)[N-]CF)c1 | 89.2